Tautomeric equilibria, calculated (isolated molecules, 298.15 K, ±0.4 kcal/mol)

{"tautomer_a": "C=CCOC(=O)NCOC", "tautomer_b": "C=CCOC(O)=NCOC", "delta_h_a_to_b_kcal_per_mol": 18.3, "delta_g_a_to_b_kcal_per_mol": 18.6, "b_at_equilibrium": "<1"}
{"tautomer_a": "C=CCOC(=O)NCS", "tautomer_b": "C=CCOC(O)=NCS", "delta_h_a_to_b_kcal_per_mol": 19.2, "delta_g_a_to_b_kcal_per_mol": 19.7, "b_at_equilibrium": "<1"}